**Computed isomers (isolated molecules, 298.15 K)**

C4H4BN3O2 (±1.9 kJ/mol):

{"isomer": "N#Cc1ccn(B(O)O)n1", "enthalpy_above_the_lowest_of_these_kj_per_mol": 29.3}
{"isomer": "N#Cc1cn(B(O)O)cn1", "enthalpy_above_the_lowest_of_these_kj_per_mol": 0.0}
{"isomer": "N#Cc1c[nH]c(B(O)O)n1", "enthalpy_above_the_lowest_of_these_kj_per_mol": 32.0}

C9H7F3O (±1 kJ/mol):

{"isomer": "O/C(=C/c1ccccc1)C(F)(F)F", "enthalpy_above_the_lowest_of_these_kj_per_mol": 18.7}
{"isomer": "O/C(=C\\c1ccccc1)C(F)(F)F", "enthalpy_above_the_lowest_of_these_kj_per_mol": 0.0}

C8H17N (±0.8 kJ/mol):

{"isomer": "CC[C@@H]1CCC[C@H](N)C1", "enthalpy_above_the_lowest_of_these_kj_per_mol": 0.0}
{"isomer": "CC[C@@H]1CCC[C@@H](N)C1", "enthalpy_above_the_lowest_of_these_kj_per_mol": 4.1}

C7H16N2O2 (±0.9 kJ/mol):

{"isomer": "C[C@@H](C[C@@H]1N[C@H]1CO)[C@H](N)O", "enthalpy_above_the_lowest_of_these_kj_per_mol": 1.3}
{"isomer": "C[C@@H](C[C@@H]1N[C@H]1CO)[C@@H](N)O", "enthalpy_above_the_lowest_of_these_kj_per_mol": 0.0}
{"isomer": "C[C@@H](C[C@@H]1N[C@@H]1CO)[C@H](N)O", "enthalpy_above_the_lowest_of_these_kj_per_mol": 13.7}
{"isomer": "C[C@@H](C[C@@H]1N[C@@H]1CO)[C@@H](N)O", "enthalpy_above_the_lowest_of_these_kj_per_mol": 5.9}

C7H12N2O (±0.8 kJ/mol):

{"isomer": "NC[C@@H]1NC(=O)[C@H]1C1CC1", "enthalpy_above_the_lowest_of_these_kj_per_mol": 0.0}
{"isomer": "NC[C@@H]1NC(=O)[C@@H]1C1CC1", "enthalpy_above_the_lowest_of_these_kj_per_mol": 2.8}

C6H12O2S (±1.7 kJ/mol):

{"isomer": "CO[C@@H]1CCS[C@H](O)C1", "enthalpy_above_the_lowest_of_these_kj_per_mol": 97.6}
{"isomer": "CCC(=O)SCCCO", "enthalpy_above_the_lowest_of_these_kj_per_mol": 40.6}
{"isomer": "O[C@@H](S)[C@@H](O)CC1CC1", "enthalpy_above_the_lowest_of_these_kj_per_mol": 151.4}
{"isomer": "CSCC(=O)OC(C)C", "enthalpy_above_the_lowest_of_these_kj_per_mol": 22.5}
{"isomer": "CC(C)COC(=O)CS", "enthalpy_above_the_lowest_of_these_kj_per_mol": 29.9}
{"isomer": "CC[C@@H](CSC)C(=O)O", "enthalpy_above_the_lowest_of_these_kj_per_mol": 0.0}
{"isomer": "CO[C@@H]1CCCSCO1", "enthalpy_above_the_lowest_of_these_kj_per_mol": 133.3}
{"isomer": "COC/C=C/OCSC", "enthalpy_above_the_lowest_of_these_kj_per_mol": 227.3}
{"isomer": "CC(C)CC(=O)[C@@H](O)S", "enthalpy_above_the_lowest_of_these_kj_per_mol": 56.7}
{"isomer": "CCCOC(=S)CCO", "enthalpy_above_the_lowest_of_these_kj_per_mol": 101.8}
{"isomer": "CO[C@@H]1CCCOCS1", "enthalpy_above_the_lowest_of_these_kj_per_mol": 166.8}
{"isomer": "CSCC(O)(O)C1CC1", "enthalpy_above_the_lowest_of_these_kj_per_mol": 116.4}

C5H8ClNO (±0.8 kJ/mol):

{"isomer": "NC[C@@H](C=O)/C=C\\Cl", "enthalpy_above_the_lowest_of_these_kj_per_mol": 0.0}
{"isomer": "NC[C@@H](C=O)/C=C/Cl", "enthalpy_above_the_lowest_of_these_kj_per_mol": 6.0}

C8H16O (±0.8 kJ/mol):

{"isomer": "C[C@@H]1CCC[C@H](O)CC1", "enthalpy_above_the_lowest_of_these_kj_per_mol": 3.1}
{"isomer": "C[C@@H]1CCC[C@@H](O)CC1", "enthalpy_above_the_lowest_of_these_kj_per_mol": 0.0}